# Bond dissociation enthalpy by substituent (calculated, gas phase, 298.15 K, from a machine-learned potential, ±0.03 eV)

substituent: molecule, product, bond dissociation enthalpy (eV)
H: N#CCCCN=O, N#CCC[CH]N=O + [H], 3.046
methylthio: CSC(CCC#N)N=O, CS[C](CCC#N)N=O + [H], 3.016
aminomethyl: N#CCCC(CN)N=O, N#CCC[C](CN)N=O + [H], 2.974
4-pyridyl: N#CCCC(N=O)c1ccncc1, N#CCC[C](N=O)c1ccncc1 + [H], 2.914
phenoxy: N#CCCC(N=O)Oc1ccccc1, N#CCC[C](N=O)Oc1ccccc1 + [H], 3.080
cyano: N#CCCC(C#N)N=O, N#CCC[C](C#N)N=O + [H], 2.958

methylsulfonyl: CC(=O)Nc1ncccc1S(C)(=O)=O, CC(=O)Nc1nc[c]cc1S(C)(=O)=O + [H], 4.993
formyl: CC(=O)Nc1ncccc1C=O, CC(=O)Nc1nc[c]cc1C=O + [H], 4.992
trifluoromethyl: CC(=O)Nc1ncccc1C(F)(F)F, CC(=O)Nc1nc[c]cc1C(F)(F)F + [H], 4.998
methyl: CC(=O)Nc1ncccc1C, CC(=O)Nc1nc[c]cc1C + [H], 4.937
vinyl: C=Cc1cccnc1NC(C)=O, C=Cc1c[c]cnc1NC(C)=O + [H], 4.950
4-chlorophenyl: CC(=O)Nc1ncccc1-c1ccc(Cl)cc1, CC(=O)Nc1nc[c]cc1-c1ccc(Cl)cc1 + [H], 4.952
propargyl: C#CCc1cccnc1NC(C)=O, C#CCc1c[c]cnc1NC(C)=O + [H], 4.943
carboxy: CC(=O)Nc1ncccc1C(=O)O, CC(=O)Nc1nc[c]cc1C(=O)O + [H], 4.988
oxiranyl: CC(=O)Nc1ncccc1C1CO1, CC(=O)Nc1nc[c]cc1C1CO1 + [H], 4.949
methylthio: CSc1cccnc1NC(C)=O, CSc1c[c]cnc1NC(C)=O + [H], 4.957
methoxy: COc1cccnc1NC(C)=O, COc1c[c]cnc1NC(C)=O + [H], 4.947
H: CC(=O)Nc1ccccn1 (2-acetamidopyridine), CC(=O)Nc1cc[c]cn1 + [H], 4.959
4-aminophenyl: CC(=O)Nc1ncccc1-c1ccc(N)cc1, CC(=O)Nc1nc[c]cc1-c1ccc(N)cc1 + [H], 4.951
silyl: CC(=O)Nc1ncccc1[SiH3], CC(=O)Nc1nc[c]cc1[SiH3] + [H], 4.947
ethynyl: C#Cc1cccnc1NC(C)=O, C#Cc1c[c]cnc1NC(C)=O + [H], 4.976
acetoxy: CC(=O)Nc1ncccc1OC(C)=O, CC(=O)Nc1nc[c]cc1OC(C)=O + [H], 4.967

phenyl: O=C(NCc1ccccc1)OCC1CC1, O=[C]NCc1ccccc1 + [O]CC1CC1, 4.317
hydroxymethyl: O=C(NCCO)OCC1CC1, O=[C]NCCO + [O]CC1CC1, 4.318
methoxycarbonyl: COC(=O)CNC(=O)OCC1CC1, COC(=O)CN[C]=O + [O]CC1CC1, 4.316
tert-butyl: CC(C)(C)CNC(=O)OCC1CC1, CC(C)(C)CN[C]=O + [O]CC1CC1, 4.304
H: CNC(=O)OCC1CC1, CN[C]=O + [O]CC1CC1, 4.299
carboxy: O=C(O)CNC(=O)OCC1CC1, O=[C]NCC(=O)O + [O]CC1CC1, 4.304
amino: NCNC(=O)OCC1CC1, NCN[C]=O + [O]CC1CC1, 4.316
methylsulfonyl: CS(=O)(=O)CNC(=O)OCC1CC1, CS(=O)(=O)CN[C]=O + [O]CC1CC1, 4.389
methoxy: COCNC(=O)OCC1CC1, COCN[C]=O + [O]CC1CC1, 4.306
trifluoromethyl: O=C(NCC(F)(F)F)OCC1CC1, O=[C]NCC(F)(F)F + [O]CC1CC1, 4.371
carbamoyl: NC(=O)CNC(=O)OCC1CC1, NC(=O)CN[C]=O + [O]CC1CC1, 4.341
vinyl: C=CCNC(=O)OCC1CC1, C=CCN[C]=O + [O]CC1CC1, 4.296
ethyl: CCCNC(=O)OCC1CC1, CCCN[C]=O + [O]CC1CC1, 4.308
fluoro: O=C(NCF)OCC1CC1, O=[C]NCF + [O]CC1CC1, 4.362
formyl: O=CCNC(=O)OCC1CC1, O=[C]NCC=O + [O]CC1CC1, 4.325
isopropyl: CC(C)CNC(=O)OCC1CC1, CC(C)CN[C]=O + [O]CC1CC1, 4.301
methyl: CCNC(=O)OCC1CC1, CCN[C]=O + [O]CC1CC1, 4.305
ethynyl: C#CCNC(=O)OCC1CC1, C#CCN[C]=O + [O]CC1CC1, 4.307
acetyl: CC(=O)CNC(=O)OCC1CC1, CC(=O)CN[C]=O + [O]CC1CC1, 4.314
mercapto: O=C(NCS)OCC1CC1, O=[C]NCS + [O]CC1CC1, 4.366
dimethylamino: CN(C)CNC(=O)OCC1CC1, CN(C)CN[C]=O + [O]CC1CC1, 4.272
acetoxy: CC(=O)OCNC(=O)OCC1CC1, CC(=O)OCN[C]=O + [O]CC1CC1, 4.359
cyclopropyl: O=C(NCC1CC1)OCC1CC1, O=[C]NCC1CC1 + [O]CC1CC1, 4.294
hydroxy: O=C(NCO)OCC1CC1, O=[C]NCO + [O]CC1CC1, 4.370
bromo: O=C(NCBr)OCC1CC1, O=[C]NCBr + [O]CC1CC1, 4.361
benzyl: O=C(NCCc1ccccc1)OCC1CC1, O=[C]NCCc1ccccc1 + [O]CC1CC1, 4.343
cyano: N#CCNC(=O)OCC1CC1, N#CCN[C]=O + [O]CC1CC1, 4.378
aminomethyl: NCCNC(=O)OCC1CC1, NCCN[C]=O + [O]CC1CC1, 4.275
nitro: O=C(NC[N+](=O)[O-])OCC1CC1, O=[C]NC[N+](=O)[O-] + [O]CC1CC1, 4.451
chloro: O=C(NCCl)OCC1CC1, O=[C]NCCl + [O]CC1CC1, 4.392
acetamido: CC(=O)NCNC(=O)OCC1CC1, CC(=O)NCN[C]=O + [O]CC1CC1, 4.346
methylthio: CSCNC(=O)OCC1CC1, CSCN[C]=O + [O]CC1CC1, 4.319